## (Al2O3)3 clusters (±0.05 eV), calculated

| isomer | shape | neighbours per atom | relative energy (eV) |
| --- | --- | --- | --- |
| A | compact | 2.9 | 0.0 |
| B | round | 2.4 | 0.1 |
| C | compact | 2.5 | 0.2 |
| D | flattened | 2.9 | 0.9 |
| E | compact | 2.7 | 0.9 |
| F | flattened | 2.8 | 1.0 |
| G | compact | 2.5 | 1.1 |
| H | compact | 2.4 | 1.7 |

Isomer A (Å):
Al 3.232 -3.043 0.063
Al 0.220 -1.941 -0.085
O 3.859 -1.491 -0.148
O 2.743 -4.435 0.883
O 1.084 -0.478 -0.022
Al -0.048 -4.145 -2.040
O 0.121 -3.151 1.100
O 0.795 -3.722 -3.462
O 0.208 -5.257 -0.803
O -0.446 -2.416 -1.672
O 1.842 -2.907 -1.015
Al 2.497 -0.754 -0.952
Al 1.055 -4.431 0.451
O 2.159 -0.836 -2.641
Al 1.198 -2.232 -2.689

Neighbours:
Al: 4 with 4 O, 2 with 3 O
O: 7 with 2 Al, 1 with 3 Al, 1 with 5 Al

Isomer B (Å):
Al (1.92, -0.68, -0.58); O (-2.31, -0.22, 1.29); Al (-1.20, 1.06, 1.29); O (-0.27, -2.02, 2.06); O (1.11, -1.93, -1.41); O (-0.94, -0.13, -2.17); O (2.23, -0.87, 1.08); O (0.14, 0.78, 2.30); O (-1.62, -2.43, -0.50); O (-0.98, 1.96, -0.13); Al (-0.15, 1.13, -1.35); Al (0.86, -0.75, 2.07); O (1.52, 0.86, -1.17); Al (-0.56, -1.68, -1.59); Al (-1.61, -1.75, 1.05)

Neighbours:
Al: 6 with 3 O
O: 9 with 2 Al

Isomer C (Å):
O (-2.73, 1.00, 1.63); Al (-1.64, -0.13, 2.31); O (-0.73, -0.32, 0.04); O (-0.37, 2.41, 0.67); O (-0.07, 0.44, 2.69); Al (-0.42, -1.88, 0.84); O (1.92, 0.52, 0.48); O (-1.56, -1.84, 2.08); Al (-0.77, 0.47, -1.55); O (-2.08, 1.52, -1.36); Al (-1.93, 1.78, 0.35); O (0.70, -0.11, -2.13); O (1.01, -2.25, 0.04); Al (1.35, -0.67, -0.60); Al (0.65, 1.23, 1.36)

Neighbours:
Al: 5 with 3 O, 1 with 4 O
O: 8 with 2 Al, 1 with 3 Al

---

## ZrO2 clusters (±0.5 kcal/mol)

isomer  shape     neighbours per atom  relative energy (kcal/mol)
A       flat      1.3                  0
B       flat      2.0                  100
C       straight  1.3                  146

Isomer A (Å):
3
ZrO2
O       0.974      0.388      0.669
O      -0.464     -1.323      2.454
Zr      0.346     -1.252      0.883

Neighbours:
O: 2 with 1 Zr
Zr: 1 with 2 O

Isomer B (Å):
O 1.784 -0.187 -0.828
Zr 0.583 1.279 -0.788
O 1.405 0.232 0.562

Neighbours:
O: 2 with 1 O and 1 Zr
Zr: 1 with 2 O

Isomer C (Å):
atom,x,y,z
Zr,-1.064,0.806,-1.497
O,-0.613,-0.436,-0.276
O,-0.290,-1.330,0.605

Neighbours:
O: 1 with 1 O and 1 Zr, 1 with 1 O
Zr: 1 with 1 O